Electron affinities of radicals (calculated, gas phase, 298.15 K, ±0.02 eV)

radical: anion | electron affinity (eV)
- Cc1cccc(C(=O)NC[NH])c1: Cc1cccc(C(=O)NC[NH-])c1 | 1.479
- Cc1cccc(C(=O)N[CH]C(N)=O)c1: Cc1cccc(C(=O)N[CH-]C(N)=O)c1 | 1.667
- Cc1cccc(C(=O)N[CH]C=O)c1: Cc1cccc(C(=O)N[CH-]C=O)c1 | 1.981
- Cc1cccc(C(=O)NC[O])c1: Cc1cccc(C(=O)NC[O-])c1 | 2.673
- Cc1cccc(C(=O)[N]CC(C)(C)C)c1: Cc1cccc(C(=O)[N-]CC(C)(C)C)c1 | 2.905
- Cc1cccc(C(=O)[N]CN(C)C)c1: Cc1cccc(C(=O)[N-]CN(C)C)c1 | 2.953
- Cc1cccc(C(=O)[N]CN)c1: Cc1cccc(C(=O)[N-]CN)c1 | 3.023
- Cc1cccc(C(=O)[N]CO)c1: Cc1cccc(C(=O)[N-]CO)c1 | 3.198
- Cc1cccc(C(=O)[N]CC=O)c1: Cc1cccc(C(=O)[N-]CC=O)c1 | 3.317
- Cc1cccc(C(=O)[N]CC(N)=O)c1: Cc1cccc(C(=O)[N-]CC(N)=O)c1 | 3.421
- Cc1cccc(C(=O)NCC([NH])=O)c1: Cc1cccc(C(=O)NCC([NH-])=O)c1 | 3.465